# Computed reaction thermochemistry (gas phase, 298.15 K, from a machine-learned potential, ±0.7 kcal/mol)

reaction: type | ΔH (kcal/mol) | ΔG (kcal/mol)
COC(O)CC1CCC1 + ClCl → COC(O)C(Cl)C1CCC1 + Cl: chlorination of a saturated carbon | -31.4 | -30.5
O=C(COc1ccccc1)SCC1CO1 + ClCl → O=C(COc1ccccc1)SCC1(Cl)CO1 + Cl: chlorination of a saturated carbon | -29.9 | -28.7
CC(=O)NNC1CC(Oc2ncc(Cl)cn2)C1 + [H][H] → CC(=O)NNCCC(C)Oc1ncc(Cl)cn1: opening of the four-membered ring with hydrogen | -33.7 | -26.0
COC(=O)OCC#N + O → COC(=O)O + N#CCO: hydrolysis of the C(=O)-O bond | 1.6 | 0.3
CC(=O)c1cocc1Cc1ccccc1 + NO → CC(=NO)c1cocc1Cc1ccccc1 + O: oxime formation | -10.0 | -8.4
O=C(O)C1C2CC21 + ClCl → O=C(O)C1C2C(Cl)C12 + Cl: chlorination of a saturated carbon | -30.0 | -29.5
CC12CCCCCC1C(C#N)C2 + [H][H] → CC1CCCCCCC(C#N)C1: opening of the four-membered ring with hydrogen | -20.7 | -12.2